Computed geometry and vibrations of CS(=O)(=O)c1cnncc1NS(=O)(=O)[C@@H]1CC[C@@H]2[C@H](NO)C[C@H]2N1, C12H19N5O5S2 (gas phase, Å, at the energy minimum):

43
CS(=O)(=O)c1cnncc1NS(=O)(=O)[C@@H]1CC[C@@H]2[C@H](NO)C[C@H]2N1 C12H19N5O5S2
N -1.568 -2.003 -2.774
H 3.523 -0.864 -1.212
C -0.629 -1.779 -0.559
H 1.447 0.908 1.713
C -1.850 -1.248 -0.155
H -3.425 -1.864 3.140
C 2.660 -0.506 -0.648
N 0.434 -1.922 0.313
N -0.728 2.392 0.859
H 3.986 1.005 0.014
C 1.507 2.065 -0.093
H 0.196 3.916 -0.302
C 0.837 0.976 -0.911
S -2.245 -0.754 1.492
H 2.736 2.113 1.737
C 0.156 2.830 -0.203
H 0.278 -1.560 1.250
O -1.031 -0.655 2.256
H 0.238 0.426 -0.191
H -0.408 2.818 1.724
O 2.137 -3.026 -1.132
S 2.042 -2.111 -0.044
C 3.184 0.423 0.476
H 2.236 2.596 -0.712
H 0.332 -2.580 -2.325
N 1.681 0.020 -1.593
H -3.801 -0.650 -0.845
H -4.049 -2.266 1.512
C -0.105 2.023 -1.511
H -1.131 1.738 -1.727
O 2.643 -2.391 1.218
C -2.855 -1.099 -1.120
O -2.015 2.979 0.632
H 2.150 0.429 -2.390
H 0.332 2.540 -2.365
O -3.141 0.364 1.416
H -2.521 -3.006 2.101
C -0.571 -2.151 -1.924
C -3.158 -2.125 2.118
H 3.644 -0.201 1.240
N -2.731 -1.457 -2.383
C 2.187 1.423 1.096
H -2.603 2.236 0.813

Frequencies (harmonic, cm-1): 23, 45, 54, 75, 94, 108, 117, 129, 131, 155, 176, 201, 214, 220, 240, 248, 252, 278, 287, 304, 321, 339, 347, 367, 389, 425, 427, 448, 467, 494, 509, 522, 531, 540, 550, 571, 574, 642, 656, 660, 703, 706, 730, 764, 791, 799, 812, 834, 867, 876, 892, 920, 931, 939, 957, 961, 979, 981, 983, 1008, 1013, 1016, 1076, 1105, 1114, 1116, 1133, 1151, 1160, 1168, 1185, 1196, 1204, 1213, 1226, 1237, 1240, 1276, 1282, 1299, 1321, 1326, 1336, 1346, 1358, 1358, 1373, 1381, 1383, 1406, 1408, 1416, 1441, 1455, 1460, 1466, 1475, 1477, 1484, 1486, 1501, 1512, 1595, 1604, 3024, 3033, 3040, 3051, 3057, 3071, 3072, 3090, 3116, 3124, 3142, 3164, 3175, 3191, 3247, 3457, 3461, 3540, 3748
Zero-point energy: 9.245 eV
Entropy at 298.15 K (vibrations below 60 cm^-1 counted as 60): 635.9 J/(mol K)
Rotational constants (GHz): 0.271, 0.222, 0.179